Interaction energies (calculated, gas phase, molecules kept rigid in the shapes that they have in contact, zero with the same shapes far apart, ±0.004 eV)

**CO and CS, H···S**

| distance (Å) | interaction energy (eV) |
| --- | --- |
| 2.06 | -0.076 |
| 2.26 | -0.179 |
| 2.46 | -0.202 |
| 2.66 | -0.190 |
| 2.86 | -0.165 |
| 3.16 | -0.125 |
| 3.46 | -0.091 |
| 3.96 | -0.054 |
| 4.46 | -0.034 |
| 5.46 | -0.015 |
| 6.46 | -0.007 |
| 8.46 | -0.003 |

**C=C(C)C(C)=N and ClC(Cl)Cl, N···H**

| distance (Å) | interaction energy (eV) |
| --- | --- |
| 1.73 | -0.146 |
| 1.93 | -0.274 |
| 2.13 | -0.303 |
| 2.33 | -0.286 |
| 2.53 | -0.252 |
| 2.83 | -0.196 |
| 3.13 | -0.148 |
| 3.63 | -0.091 |
| 4.13 | -0.057 |
| 5.13 | -0.025 |
| 6.13 | -0.013 |
| 8.13 | -0.005 |

**C#CC(=O)O and S, H···S**

| distance (Å) | interaction energy (eV) |
| --- | --- |
| 1.97 | -0.113 |
| 2.17 | -0.228 |
| 2.37 | -0.255 |
| 2.57 | -0.240 |
| 2.77 | -0.210 |
| 3.07 | -0.160 |
| 3.37 | -0.118 |
| 3.87 | -0.070 |
| 4.37 | -0.043 |
| 5.37 | -0.018 |
| 6.37 | -0.008 |
| 8.37 | -0.003 |

**C=C(C)CC=O and C1CCOC1, C···O**

| distance (Å) | interaction energy (eV) |
| --- | --- |
| 2.44 | -0.129 |
| 2.64 | -0.226 |
| 2.84 | -0.248 |
| 3.04 | -0.236 |
| 3.24 | -0.210 |
| 3.54 | -0.166 |
| 3.84 | -0.128 |
| 4.34 | -0.082 |
| 4.84 | -0.053 |
| 5.84 | -0.024 |
| 6.84 | -0.013 |
| 8.84 | -0.005 |

**N and CC(C)=O, H···O**

| distance (Å) | interaction energy (eV) |
| --- | --- |
| 1.80 | -0.078 |
| 2.00 | -0.164 |
| 2.20 | -0.183 |
| 2.40 | -0.173 |
| 2.60 | -0.152 |
| 2.90 | -0.117 |
| 3.20 | -0.088 |
| 3.70 | -0.055 |
| 4.20 | -0.035 |
| 5.20 | -0.017 |
| 6.20 | -0.009 |
| 8.20 | -0.004 |

**N=C(O)C[SiH3] and C1CO1, H···O**

| distance (Å) | interaction energy (eV) |
| --- | --- |
| 1.34 | -0.092 |
| 1.54 | -0.412 |
| 1.74 | -0.478 |
| 1.94 | -0.444 |
| 2.14 | -0.378 |
| 2.44 | -0.277 |
| 2.74 | -0.197 |
| 3.24 | -0.111 |
| 3.74 | -0.065 |
| 4.74 | -0.025 |
| 5.74 | -0.011 |
| 7.74 | -0.003 |